# Calculated geometry (isolated molecules, Å, at the energy minimum)

43
C13H22N4O3S
N -0.528 4.225 0.070
C 0.569 2.734 1.638
H 2.434 -0.414 0.326
H -1.185 -0.685 0.792
O -0.931 -4.290 -1.689
O -1.013 -2.674 2.410
H 0.625 -3.959 -2.958
S 0.085 -2.313 1.568
N -0.196 -0.890 0.847
C 0.702 0.280 1.102
H 2.316 0.546 -1.813
C 1.030 -3.246 -0.906
O 1.425 -2.269 2.068
H -2.289 3.028 0.065
H -1.263 1.043 -0.761
C -1.342 3.151 -0.485
H 1.114 0.178 2.103
H 1.430 -2.236 -0.862
C 0.633 1.823 -1.363
C -0.157 1.541 1.018
H -0.999 5.110 -0.057
C -0.578 1.832 -0.432
C -1.280 -3.820 -0.409
H 0.280 4.856 1.881
H 0.296 1.928 -2.396
H 1.279 2.671 -1.139
H -1.062 1.366 1.610
H -0.269 -2.497 -2.484
C 0.138 -3.449 -2.133
H -1.586 3.393 -1.520
H 0.376 -4.432 0.799
C -2.161 -2.635 -0.532
C 1.411 0.527 -1.207
H 0.785 -0.304 -1.563
N -2.840 -1.707 -0.660
H 1.536 2.872 1.156
H -1.192 3.890 2.065
H 0.752 2.537 2.697
C -0.261 3.998 1.484
H -1.834 -4.597 0.109
C 0.081 -3.530 0.266
H 1.859 -3.947 -0.893
N 1.805 0.364 0.187
SMILES: N#C[C@H]1OCC[C@H]1S(=O)(=O)N[C@H]1NCC[C@@H]2CNCC[C@@H]21

24
C9H9NO5
C -0.169 0.721 1.276
C 2.054 -1.203 -2.500
N 3.057 -0.807 -1.475
H -1.314 3.606 2.659
H -0.883 -2.744 -0.327
O 3.091 0.367 -1.149
C -1.348 0.298 0.674
H 0.746 2.249 2.458
O -1.462 -0.860 -0.067
C -2.495 2.244 1.486
H 2.488 -1.990 -3.105
C -0.495 -1.829 0.106
H -3.399 2.831 1.562
H -0.212 -1.944 1.150
C -0.172 1.915 1.996
C -2.511 1.056 0.772
O 0.732 -1.479 -0.556
H -3.408 0.698 0.289
C -1.325 2.679 2.104
H 1.828 -0.324 -3.095
C 0.771 -1.712 -1.873
H 0.748 0.163 1.168
O -0.083 -2.239 -2.525
O 3.761 -1.697 -1.025
SMILES: O=C(C[N+](=O)[O-])OCOc1ccccc1

22
C7H12O2S
C -1.118 1.134 -3.069
C -1.066 -0.267 -2.531
H 0.129 -0.016 4.833
H -0.239 -1.577 4.076
H -1.767 1.837 -2.567
S 1.651 -0.450 3.095
H -0.939 -1.072 -3.239
C 0.097 0.660 -2.320
H -1.028 1.279 -4.134
C 0.383 -0.471 0.688
H -0.601 1.455 -0.463
H 0.958 2.121 -1.006
O 1.093 0.309 -0.137
H 0.787 -2.259 1.768
H -0.725 -0.064 3.276
C 0.036 -0.542 3.886
O -0.822 -0.475 0.768
C 1.280 -1.315 1.550
H 0.986 0.472 -2.905
C 0.341 1.227 -0.959
H 2.233 -1.489 1.059
H -1.669 -0.498 -1.667
SMILES: CSCC(=O)OCC1CC1

30
C11H15NO2S
H -2.051 1.673 2.345
C 0.360 0.728 -3.037
C -0.875 2.244 0.609
C -1.839 -2.722 3.647
H 0.427 -1.819 -2.028
O 0.219 -1.874 2.724
H -0.116 -1.444 0.145
S -1.225 3.960 0.810
N -0.104 1.880 -0.406
C -0.972 -1.820 2.825
C 1.059 0.248 -1.761
H 0.146 1.793 -2.976
H 1.000 0.545 -3.901
C 0.166 0.574 -0.573
H 2.906 0.666 -0.696
C -0.339 -0.399 0.280
H -2.420 -2.131 4.350
O -1.749 -0.889 2.190
H -1.216 -3.434 4.175
C 1.342 -1.246 -1.874
H -0.492 4.325 -0.246
H 2.207 2.069 -1.513
H 1.993 -1.423 -2.730
H -2.538 -3.243 2.996
H 1.847 -1.628 -0.986
C -1.139 0.014 1.338
H -0.580 0.195 -3.188
C 2.383 0.999 -1.593
H 3.025 0.811 -2.455
C -1.425 1.348 1.527
SMILES: CC(=O)Oc1cc(S)nc(C(C)(C)C)c1

45
C13H23Cl2NO4S2
Cl -2.632 1.122 1.943
H -3.672 -0.839 -4.424
H 3.358 1.302 4.076
C 2.944 1.901 3.266
H 1.412 -0.443 3.721
H 1.164 -1.536 -1.813
S -3.280 -1.530 -2.265
H 2.244 -0.181 -2.126
H -1.947 -2.297 -0.573
O -4.392 -0.830 -1.686
C 2.634 -0.031 1.872
O 3.980 -1.740 2.954
H 2.407 2.740 3.699
C 1.251 -0.454 -1.764
H -2.513 -1.152 1.406
C 2.990 -1.077 2.940
H -1.605 2.000 -0.452
C -1.637 -0.158 -0.313
C 1.190 1.628 -0.452
H -0.288 0.276 1.288
H 3.769 2.272 2.650
H -2.679 0.365 -3.561
H -0.174 -1.352 0.670
H -0.998 -1.579 -1.855
C -2.827 -0.692 -3.755
N 2.009 1.089 2.486
H 0.764 1.963 -1.394
C -2.685 -0.260 0.807
H 1.541 1.663 1.804
C -1.848 -1.406 -1.197
C 1.067 0.095 -0.343
S 3.870 0.151 0.528
C 2.203 -0.530 0.526
H -1.214 1.194 -1.969
H 2.232 1.941 -0.434
Cl 2.159 -2.315 0.428
H 0.523 -0.007 -2.439
C -0.252 -0.306 0.365
O 2.040 -1.165 3.885
H -1.937 -1.156 -4.170
H -2.884 1.238 -1.384
H 0.640 2.153 0.330
H -3.687 -0.282 0.394
O -3.402 -2.921 -2.589
C -1.841 1.146 -1.081
SMILES: CN[C@]1(C(=O)O)S[C@]1(Cl)C(C)(C)C[C@](C)(CCl)CS(C)(=O)=O

45
C13H23Cl2NO4S2
C -3.227 0.832 -0.377
H 2.427 1.161 -2.745
S 1.396 -0.949 -2.507
H -4.042 1.856 0.962
H 3.622 -0.182 -2.707
C -0.690 -2.036 -0.498
C 0.040 0.357 1.924
H -1.377 -1.200 -0.583
H 2.465 -0.639 -0.449
C 0.504 -1.086 1.563
H -0.589 2.827 -2.500
O -3.272 0.099 -1.327
H 2.058 1.058 1.681
H -0.551 -0.442 3.885
Cl -1.561 -3.298 0.423
H 0.928 2.313 2.178
C 1.052 1.448 1.527
H -0.546 -2.455 -1.489
H -0.967 0.752 -1.546
H 2.623 0.094 -4.162
H 0.998 0.337 -0.669
H 1.486 -1.170 2.038
H 2.510 -2.679 0.618
O 0.138 -0.459 -3.009
S -1.888 2.448 1.549
C 0.658 -1.669 0.138
H 1.056 0.288 3.821
H -0.143 -1.783 2.098
C 1.507 -2.939 0.276
C 0.030 0.374 3.466
H -0.376 1.318 3.831
O 1.802 -2.289 -2.819
H 1.592 -3.457 -0.677
Cl -2.575 -0.439 2.163
H 1.063 -3.614 1.004
C 1.416 -0.662 -0.750
C -1.264 2.748 -1.651
H 0.947 1.796 0.507
H -2.291 2.745 -2.028
O -4.320 1.313 0.206
N -0.920 1.539 -0.900
C -1.399 0.692 1.467
C -1.851 1.283 0.154
H -1.124 3.617 -1.009
C 2.656 0.152 -3.076
SMILES: CN[C@]1(C(=O)O)S[C@]1(Cl)C(C)(C)C[C@@](C)(CCl)CS(C)(=O)=O